Computed conformers (isolated molecules, atoms numbered as in the SMILES, hydrogens last, from a machine-learned potential, ±0.1 kcal/mol)

CO[C@@]12CSCC[C@@]1(N(C)CNN)C[C@@H](NC(C)=O)SC2:

conformer: shape | relative energy (kcal/mol)
- 1: C1-O2-C3-C4 61°; C7-C8-N9-C10 48°; C8-N9-C11-N12 122°; N9-C11-N12-N13 57°; C11-N12-N13-H37 161°; O2 on C3 axial; C21 on C3 equatorial; N9 on C8 axial; C14 on C8 equatorial; O2 on C3 axial; C4 on C3 equatorial; C7 on C8 equatorial; N9 on C8 axial; N16 on C15 equatorial | 0.00
- 2: C1-O2-C3-C4 54°; C7-C8-N9-C10 -78°; C8-N9-C11-N12 -85°; N9-C11-N12-N13 -156°; C11-N12-N13-H37 158°; O2 on C3 axial; C21 on C3 equatorial; N9 on C8 axial; C14 on C8 equatorial; O2 on C3 axial; C4 on C3 equatorial; C7 on C8 equatorial; N9 on C8 axial; N16 on C15 equatorial | 1.42
- 3: C1-O2-C3-C4 60°; C7-C8-N9-C10 60°; C8-N9-C11-N12 166°; N9-C11-N12-N13 -72°; C11-N12-N13-H37 62°; hydrogen bond N16-H···O2 2.01 Å | 3.67
- 4: C1-O2-C3-C4 54°; C7-C8-N9-C10 -84°; C8-N9-C11-N12 112°; N9-C11-N12-N13 56°; C11-N12-N13-H37 161°; O2 on C3 axial; C21 on C3 equatorial; N9 on C8 axial; C14 on C8 equatorial; O2 on C3 axial; C4 on C3 equatorial; C7 on C8 equatorial; N9 on C8 axial; N16 on C15 equatorial | 4.65
- 5: C1-O2-C3-C4 64°; C7-C8-N9-C10 178°; C8-N9-C11-N12 61°; N9-C11-N12-N13 73°; C11-N12-N13-H37 -85°; hydrogen bond N16-H···O2 2.02 Å | 6.23

CO[C@@]12CSCC[C@]1(N(C)CNN)C[C@@H](NC(C)=O)SC2:

- 1: C1-O2-C3-C4 74°; C7-C8-N9-C10 -41°; C8-N9-C11-N12 -149°; N9-C11-N12-N13 176°; C11-N12-N13-H37 -31°; O2 on C3 equatorial; C21 on C3 axial; N9 on C8 axial; C14 on C8 equatorial; O2 on C3 axial; C4 on C3 equatorial; C7 on C8 axial; N9 on C8 equatorial; N16 on C15 equatorial | 0.00
- 2: C1-O2-C3-C4 75°; C7-C8-N9-C10 -172°; C8-N9-C11-N12 158°; N9-C11-N12-N13 -59°; C11-N12-N13-H37 78°; O2 on C3 equatorial; C21 on C3 axial; N9 on C8 axial; C14 on C8 equatorial; O2 on C3 axial; C4 on C3 equatorial; C7 on C8 axial; N9 on C8 equatorial; N16 on C15 equatorial | 4.42
- 3: C1-O2-C3-C4 73°; C7-C8-N9-C10 22°; C8-N9-C11-N12 -141°; N9-C11-N12-N13 54°; C11-N12-N13-H37 -24°; O2 on C3 equatorial; C21 on C3 axial; N9 on C8 axial; C14 on C8 equatorial; O2 on C3 axial; C4 on C3 equatorial; C7 on C8 axial; N9 on C8 equatorial; N16 on C15 equatorial; hydrogen bond N13-H···O2 2.18 Å | 5.99

CO[C@@]12CSCC[C@]1(N(C)CNN)C[C@H](NC(C)=O)SC2:

- 1: C1-O2-C3-C4 76°; C7-C8-N9-C10 -62°; C8-N9-C11-N12 163°; N9-C11-N12-N13 -49°; C11-N12-N13-H37 -88° | 0.00
- 2: C1-O2-C3-C4 43°; C7-C8-N9-C10 -79°; C8-N9-C11-N12 136°; N9-C11-N12-N13 -173°; C11-N12-N13-H37 30° | 0.52
- 3: C1-O2-C3-C4 43°; C7-C8-N9-C10 -63°; C8-N9-C11-N12 -74°; N9-C11-N12-N13 178°; C11-N12-N13-H37 -157° | 2.74
- 4: C1-O2-C3-C4 76°; C7-C8-N9-C10 -62°; C8-N9-C11-N12 -73°; N9-C11-N12-N13 178°; C11-N12-N13-H37 85° | 2.95
- 5: C1-O2-C3-C4 44°; C7-C8-N9-C10 173°; C8-N9-C11-N12 164°; N9-C11-N12-N13 -70°; C11-N12-N13-H37 63° | 3.02